## Computed geometry and vibrations (isolated molecules, Å, at the energy minimum)

### OB(O)/C=C/C=C/C=C\[C@@H]1CO1, C8H11BO3

Harmonic vibrations (cm^-1): 30, 47, 51, 75, 107, 126, 203, 222, 227, 277, 340, 366, 391, 496, 509, 532, 535, 563, 653, 654, 775, 836, 842, 843, 856, 899, 951, 963, 1000, 1012, 1032, 1037, 1054, 1096, 1152, 1158, 1164, 1180, 1225, 1265, 1280, 1299, 1328, 1338, 1368, 1391, 1426, 1471, 1526, 1626, 1669, 1687, 3108, 3114, 3141, 3151, 3152, 3161, 3172, 3179, 3205, 3865, 3896
Zero-point energy: 114.8 kcal/mol
Entropy at 298.15 K (vibrations below 60 cm^-1 counted as 60): 475.9 J/(mol K)
Rotational constants (GHz): 3.145, 0.225, 0.213

23
C8H11BO3
O -2.44 1.58 -3.54
B -2.72 2.43 -2.51
O -3.59 3.45 -2.76
C -2.04 2.20 -1.13
C -1.17 1.19 -0.91
C -0.51 0.94 0.34
C 0.36 -0.07 0.54
C 1.02 -0.30 1.80
C 1.89 -1.28 2.08
C 2.34 -2.33 1.15
C 2.73 -3.65 1.65
O 3.72 -2.71 1.28
H -2.91 1.82 -4.34
H -3.75 4.01 -1.99
H -2.25 2.87 -0.30
H -0.95 0.51 -1.73
H -0.73 1.62 1.17
H 0.57 -0.73 -0.29
H 0.78 0.40 2.60
H 2.33 -1.34 3.07
H 2.01 -2.27 0.12
H 2.64 -4.51 1.00
H 2.65 -3.85 2.71

### OB(O)/C=C/C=C\C=C\[C@@H]1CO1, C8H11BO3

Harmonic vibrations (cm^-1): 31, 45, 50, 94, 121, 139, 181, 196, 203, 290, 367, 383, 412, 468, 501, 508, 519, 566, 656, 667, 778, 828, 850, 865, 870, 880, 960, 966, 1004, 1010, 1028, 1033, 1038, 1097, 1140, 1161, 1168, 1193, 1230, 1262, 1275, 1286, 1318, 1355, 1373, 1409, 1424, 1462, 1528, 1621, 1666, 1695, 3108, 3113, 3141, 3148, 3156, 3164, 3168, 3179, 3204, 3864, 3898
Zero-point energy: 114.8 kcal/mol
Entropy at 298.15 K (vibrations below 60 cm^-1 counted as 60): 474.6 J/(mol K)
Rotational constants (GHz): 2.404, 0.249, 0.229

23
C8H11BO3
O 0.94 -4.15 3.45
B 0.58 -3.27 2.46
O -0.07 -3.77 1.38
C 0.87 -1.74 2.53
C 0.52 -0.90 1.54
C 0.78 0.52 1.57
C 0.45 1.41 0.60
C -0.24 1.11 -0.64
C -0.52 2.05 -1.55
C -1.19 1.75 -2.82
C -0.95 2.57 -4.02
O -2.15 2.73 -3.27
H 1.40 -3.73 4.18
H -0.20 -4.72 1.45
H 1.38 -1.32 3.39
H 0.01 -1.31 0.68
H 1.29 0.90 2.45
H 0.71 2.45 0.75
H -0.54 0.08 -0.83
H -0.24 3.08 -1.38
H -1.51 0.73 -2.97
H -1.07 2.12 -5.00
H -0.25 3.40 -3.95